**Calculated bond dissociation enthalpy by substituent (gas phase, 298.15 K, ±0.6 kcal/mol)**

| substituent | molecule | product | bond dissociation enthalpy (kcal/mol) |
| --- | --- | --- | --- |
| ethyl | CCC(c1ccccc1)c1ccc(C)cc1 | CCC(c1c[c]ccc1)c1ccc(C)cc1 + [H] | 112.3 |
| H | Cc1ccc(Cc2ccccc2)cc1 | Cc1ccc(Cc2c[c]ccc2)cc1 + [H] | 112.4 |
| formyl | Cc1ccc(C(C=O)c2ccccc2)cc1 | Cc1ccc(C(C=O)c2c[c]ccc2)cc1 + [H] | 112.5 |
| acetyl | CC(=O)C(c1ccccc1)c1ccc(C)cc1 | CC(=O)C(c1c[c]ccc1)c1ccc(C)cc1 + [H] | 112.5 |
| propargyl | C#CCC(c1ccccc1)c1ccc(C)cc1 | C#CCC(c1c[c]ccc1)c1ccc(C)cc1 + [H] | 112.5 |

| substituent | molecule | product | bond dissociation enthalpy (kcal/mol) |
| --- | --- | --- | --- |
| 4-chlorophenyl | OCCC(F)c1ccc(Cl)cc1 | OCC[CH]c1ccc(Cl)cc1 + [F] | 101.5 |
| acetamido | CC(=O)NC(F)CCO | CC(=O)N[CH]CCO + [F] | 111.4 |
| chloromethyl | OCCC(F)CCl | OCC[CH]CCl + [F] | 111.5 |
| H | OCCCF | [CH2]CCO + [F] | 113.8 |
| fluoro | OCCC(F)F | OCC[CH]F + [F] | 121.9 |

| substituent | molecule | product | bond dissociation enthalpy (kcal/mol) |
| --- | --- | --- | --- |
| 4-methylphenyl | Cc1ccc(CC(O)C#N)cc1 | Cc1ccc([CH]C(O)C#N)cc1 + [H] | 90.9 |
| 4-nitrophenyl | N#CC(O)Cc1ccc([N+](=O)[O-])cc1 | N#CC(O)[CH]c1ccc([N+](=O)[O-])cc1 + [H] | 92.3 |
| formyl | N#CC(O)CC=O | N#CC(O)[CH]C=O + [H] | 94.8 |
| cyano | N#CCC(O)C#N | N#C[CH]C(O)C#N + [H] | 96.3 |
| cyanomethyl | N#CCCC(O)C#N | N#CC[CH]C(O)C#N + [H] | 103.2 |